Calculated bonds broken and formed (gas phase, 298.15 K, bond dissociation enthalpies in kcal/mol, ±0.6 kcal/mol)

O=C(CF)c1cccc(CO)c1 + hydrogen, [H][H] → CC(=O)c1cccc(CO)c1 + hydrogen fluoride, F: ΔH -26.2 kcal/mol
  broken: C-F in O=C(CF)c1cccc(CO)c1 102.6, H-H in hydrogen, [H][H] 104.1
  formed: C-H in CC(=O)c1cccc(CO)c1 96.6, F-H in hydrogen fluoride, F 136.3

O=C(CO)c1cccc(Br)c1 + chlorine, ClCl → hydrogen chloride, Cl + O=C(CO)c1ccc(Cl)c(Br)c1: ΔH -27.0 kcal/mol
  broken: H-C in O=C(CO)c1cccc(Br)c1 114.3, Cl-Cl in chlorine, ClCl 57.8
  formed: H-Cl in hydrogen chloride, Cl 103.0, C-Cl in O=C(CO)c1ccc(Cl)c(Br)c1 96.1